# Calculated geometry and vibrations of OCC[C@H]1CCC[C@H]2COC[C@]12CO[C@@H]1C[C@H]2CCC[C@@H]21, C18H30O3 (isolated molecules, Å, at the energy minimum)

51
C18H30O3
O -2.333 2.223 1.967
C -2.334 1.110 1.075
C -1.749 -0.081 1.802
C -0.351 0.122 2.387
C 0.015 -1.125 3.213
C 1.381 -1.061 3.898
C 2.505 -0.675 2.934
C 2.079 0.596 2.229
C 3.024 1.284 1.261
O 2.182 2.044 0.390
C 0.808 1.809 0.732
C 0.789 0.435 1.399
C 0.967 -0.631 0.318
O -0.077 -0.513 -0.633
C 0.098 -1.380 -1.726
C 1.096 -0.814 -2.802
C -0.135 -0.064 -3.377
C -0.798 0.192 -4.713
C -2.310 0.129 -4.279
C -2.396 -0.574 -2.870
C -1.000 -1.152 -2.786
H -2.727 2.971 1.516
H -3.356 0.872 0.766
H -1.754 1.330 0.178
H -1.747 -0.927 1.113
H -2.417 -0.333 2.629
H -0.403 0.976 3.071
H -0.026 -2.005 2.565
H -0.758 -1.274 3.969
H 1.597 -2.016 4.379
H 1.343 -0.310 4.692
H 2.691 -1.474 2.212
H 3.435 -0.522 3.484
H 1.831 1.327 3.007
H 3.605 0.572 0.668
H 3.720 1.955 1.767
H 0.447 2.571 1.429
H 0.241 1.863 -0.193
H 1.932 -0.499 -0.180
H 0.952 -1.640 0.743
H 0.264 -2.404 -1.375
H 1.455 -1.609 -3.455
H 1.930 -0.218 -2.438
H -0.267 0.824 -2.751
H -0.555 1.143 -5.184
H -0.573 -0.607 -5.420
H -2.729 1.132 -4.224
H -2.896 -0.420 -5.015
H -2.556 0.162 -2.083
H -3.205 -1.301 -2.830
H -0.932 -2.014 -3.459

Vibrational wavenumbers, cm⁻¹: 12, 23, 44, 62, 72, 105, 121, 132, 150, 174, 191, 199, 210, 241, 252, 266, 291, 309, 350, 356, 366, 381, 400, 433, 454, 488, 499, 510, 558, 581, 598, 610, 674, 732, 770, 781, 795, 833, 855, 863, 872, 884, 892, 906, 913, 921, 935, 947, 951, 968, 981, 988, 1006, 1014, 1031, 1045, 1052, 1062, 1073, 1085, 1093, 1097, 1117, 1117, 1134, 1148, 1156, 1166, 1175, 1181, 1194, 1202, 1207, 1210, 1212, 1222, 1224, 1244, 1246, 1258, 1262, 1265, 1269, 1274, 1297, 1299, 1309, 1320, 1320, 1321, 1327, 1340, 1350, 1370, 1372, 1382, 1383, 1394, 1399, 1409, 1411, 1414, 1426, 1444, 1450, 1473, 1478, 1490, 1493, 1495, 1505, 1510, 1517, 1523, 1524, 1539, 1543, 2994, 3003, 3006, 3013, 3015, 3018, 3020, 3022, 3023, 3028, 3031, 3032, 3033, 3049, 3050, 3057, 3066, 3068, 3068, 3069, 3072, 3076, 3082, 3093, 3096, 3108, 3122, 3131, 3136, 3859
Zero-point energy: 1215 kJ/mol
Entropy at 298.15 K (vibrations below 60 cm^-1 counted as 60): 603.5 J/(mol K)
Rotational constants (GHz): 0.480, 0.205, 0.181